## Calculated conformers (isolated molecules, atoms numbered as in the SMILES, hydrogens last, ±0.4 kJ/mol)

### CO/C(C[S@](C)=O)=N/CC(C)(C)C

conformer,shape,energy above the lowest (kJ/mol)
1,C1-O2-C3-C4 179°; O2-C3-C4-S5 -96°; C3-C4-S5-C6 43°; C3-N8-C9-C10 -142°; N8-C9-C10-C11 59°,0.0
2,C1-O2-C3-C4 179°; O2-C3-C4-S5 -95°; C3-C4-S5-C6 46°; C3-N8-C9-C10 -144°; N8-C9-C10-C11 -62°,0.1
3,C1-O2-C3-C4 179°; O2-C3-C4-S5 -96°; C3-C4-S5-C6 49°; C3-N8-C9-C10 157°; N8-C9-C10-C11 60°,3.4
4,C1-O2-C3-C4 -179°; O2-C3-C4-S5 104°; C3-C4-S5-C6 -67°; C3-N8-C9-C10 -124°; N8-C9-C10-C11 62°,3.6
5,C1-O2-C3-C4 -177°; O2-C3-C4-S5 84°; C3-C4-S5-C6 -179°; C3-N8-C9-C10 175°; N8-C9-C10-C11 61°,5.4

### CO/C(C[S@](C)=O)=N\CC(C)(C)C

conformer,shape,energy above the lowest (kJ/mol)
1,C1-O2-C3-C4 3°; O2-C3-C4-S5 86°; C3-C4-S5-C6 54°; C3-N8-C9-C10 -175°; N8-C9-C10-C11 60°,0.0
2,C1-O2-C3-C4 -4°; O2-C3-C4-S5 90°; C3-C4-S5-C6 67°; C3-N8-C9-C10 -105°; N8-C9-C10-C11 -178°,4.2
3,C1-O2-C3-C4 -5°; O2-C3-C4-S5 -81°; C3-C4-S5-C6 -76°; C3-N8-C9-C10 179°; N8-C9-C10-C11 -60°,4.7
4,C1-O2-C3-C4 -5°; O2-C3-C4-S5 -88°; C3-C4-S5-C6 -174°; C3-N8-C9-C10 176°; N8-C9-C10-C11 179°,7.4

### CO/C(C[S@](C)=O)=N\CC(C)=O

conformer,shape,energy above the lowest (kJ/mol)
1,C1-O2-C3-C4 -10°; O2-C3-C4-S5 -75°; C3-C4-S5-C6 -67°; C3-N8-C9-C10 80°; N8-C9-C10-C11 169°,0.0
2,C1-O2-C3-C4 -9°; O2-C3-C4-S5 -75°; C3-C4-S5-C6 -67°; C3-N8-C9-C10 77°; N8-C9-C10-C11 175°,0.0
3,C1-O2-C3-C4 -6°; O2-C3-C4-S5 92°; C3-C4-S5-C6 72°; C3-N8-C9-C10 -66°; N8-C9-C10-C11 -28°,0.3
4,C1-O2-C3-C4 -18°; O2-C3-C4-S5 -75°; C3-C4-S5-C6 -77°; C3-N8-C9-C10 -72°; N8-C9-C10-C11 -172°,6.1
5,C1-O2-C3-C4 -16°; O2-C3-C4-S5 -83°; C3-C4-S5-C6 -175°; C3-N8-C9-C10 -72°; N8-C9-C10-C11 -175°,7.0

### CO/C(C[S@](C)=O)=N/CC(N)=O

conformer,shape,energy above the lowest (kJ/mol)
1,C1-O2-C3-C4 179°; O2-C3-C4-S5 -93°; C3-C4-S5-C6 52°; C3-N8-C9-C10 -131°; N8-C9-C10-N11 72°; hydrogen bond N11-H···O7 1.93 Å,0.0
2,C1-O2-C3-C4 179°; O2-C3-C4-S5 -93°; C3-C4-S5-C6 59°; C3-N8-C9-C10 172°; N8-C9-C10-N11 8°,4.7
3,C1-O2-C3-C4 -179°; O2-C3-C4-S5 99°; C3-C4-S5-C6 -71°; C3-N8-C9-C10 180°; N8-C9-C10-N11 1°,7.7
4,C1-O2-C3-C4 179°; O2-C3-C4-S5 -63°; C3-C4-S5-C6 -63°; C3-N8-C9-C10 178°; N8-C9-C10-N11 1°,9.8